**Binding of pairs of molecules, calculated (gas phase, best geometry found, against the relaxed molecules far apart, ±0.004 eV)**

pair,binding energy (eV),closest contact
NC(N)=[NH2+] with COC,0.868,H···O 1.92 Å
CC(N)=O with CS(C)(=O)=O,0.536,H···O 1.92 Å
CS with OCCO,0.229,S···H 2.43 Å
CC(C)(O)O with Clc1ccccc1,0.204,O···H 2.37 Å
C=CC(=C)SC with c1ccoc1,0.147,H···O 3.22 Å
C/C=C/CS with O=c1cccc[nH]1,0.312,H···O 2.31 Å

19
NC(N)=[NH2+] and COC, binding energy 0.868 eV
N -2.56 1.93 0.73
C -1.53 1.14 0.44
N -0.72 0.70 1.39
N -1.28 0.79 -0.82
H -3.17 2.27 0.01
H -2.76 2.19 1.67
H 0.05 0.11 1.13
H -0.87 0.96 2.35
H -0.47 0.20 -0.99
H -1.87 1.09 -1.57
C 0.98 -2.20 -0.36
O 1.03 -0.77 -0.29
C 2.33 -0.28 -0.59
H -0.04 -2.50 -0.11
H 1.22 -2.53 -1.37
H 1.68 -2.64 0.35
H 2.30 0.80 -0.52
H 2.63 -0.58 -1.59
H 3.06 -0.67 0.13

20
CC(N)=O and CS(C)(=O)=O, binding energy 0.536 eV
C -0.50 3.35 0.28
C -0.20 1.87 0.29
N 0.37 1.38 1.41
O -0.48 1.16 -0.67
H -0.08 3.78 -0.62
H -1.58 3.48 0.24
H -0.11 3.87 1.15
H 0.58 1.97 2.18
H 0.58 0.39 1.46
C 1.23 -1.56 -1.34
S 0.46 -2.28 0.07
C -1.25 -2.01 -0.20
O 0.72 -3.69 0.08
O 0.85 -1.50 1.23
H 0.94 -2.14 -2.22
H 2.30 -1.64 -1.17
H 0.91 -0.53 -1.41
H -1.41 -0.94 -0.33
H -1.76 -2.39 0.68
H -1.56 -2.57 -1.09

16
CS and OCCO, binding energy 0.229 eV
C 1.13 -0.08 2.07
S -0.50 -0.59 2.69
H 1.92 -0.48 2.70
H 1.15 1.01 2.13
H 1.27 -0.38 1.04
H -0.28 -1.90 2.65
O -1.23 -0.75 -0.55
C -0.99 0.60 -0.92
C -0.12 0.56 -2.15
O 1.08 -0.13 -1.89
H -1.33 -0.79 0.41
H -0.47 1.13 -0.11
H -1.93 1.12 -1.13
H 0.15 1.57 -2.45
H -0.67 0.09 -2.97
H 0.81 -0.98 -1.53